## Geometry, calculated (gas phase, Å, at the energy minimum)

### C=C(/C=C\CF)c1ccc(N)cc1, C11H12FN

Rotational constants (GHz): 1.997, 0.339, 0.309

25
C=C(/C=C\CF)c1ccc(N)cc1 C11H12FN
C -1.3924 -2.0771 2.9341
H 0.1479 0.2196 3.2934
C 0.3927 1.4330 -2.7799
H 1.1992 3.2078 -1.8778
H 1.1704 2.3053 0.4025
C -0.0504 0.1335 -2.5332
H 0.4301 2.9262 -4.1551
C 0.5159 -1.6019 1.3526
H -0.1470 1.4785 -4.7357
H -1.1511 -2.0196 3.9965
C 0.3043 -0.1500 1.2182
C 0.3513 0.3992 -0.1535
C 0.8266 2.2072 -1.7001
F -2.3502 -3.0794 2.7945
H 0.0625 -3.4865 2.1359
H 1.3194 -2.0200 0.7566
H -0.4225 -1.3793 -1.0729
H -0.0994 1.6855 2.1951
C 0.0976 0.6273 2.2942
N 0.4752 1.9238 -4.0827
C 0.8057 1.6957 -0.4130
H -0.3825 -0.4843 -3.3577
C -0.0643 -0.3723 -1.2413
H -1.8359 -1.1353 2.6168
C -0.2034 -2.4367 2.1126

### C=C(/C=C/CN)C(F)(F)F, C6H8F3N

Rotational constants (GHz): 2.567, 0.722, 0.629

18
C=C(/C=C/CN)C(F)(F)F C6H8F3N
C -1.4646 -1.3913 1.2919
C -2.6120 0.5122 0.2582
H 1.5455 1.0741 -2.3091
H 2.9178 0.6443 0.2305
F -0.6713 -1.2737 2.3667
C 2.2626 0.2911 -0.5693
F -1.0211 -2.4493 0.5970
C -0.1979 0.3299 -0.1068
C -1.4604 -0.1387 0.4589
H -3.5428 0.1654 0.6762
H 1.1199 -1.1340 0.6410
H 2.8916 1.8082 -1.7770
C 1.0037 -0.2369 0.0466
N 2.0160 1.4044 -1.4763
H -2.6227 1.4135 -0.3369
F -2.6814 -1.7060 1.7414
H 2.7854 -0.5506 -1.0401
H -0.2686 1.2376 -0.6929